**(GaN)18 clusters by shape (±0.017 eV), computed**

| shape | neighbours per atom | length × width × height (Å) | energy above the lowest of the shapes tried (eV) |
| --- | --- | --- | --- |
| hollow cage | 3.0 | 8.1 × 5.7 × 5.2 | 0.00 |
| stack of 6 rings of 6 atoms | 3.7 | 9.8 × 4.2 × 3.6 | 7.25 |
| stack of 3 rings of 12 atoms | 3.3 | 7.4 × 7.4 × 4.1 | 10.47 |

Lowest (Å):
N 0.219 1.950 -4.024
Ga -1.440 1.013 -3.826
Ga -0.180 2.608 -2.285
N -1.993 2.068 -2.356
Ga 1.603 0.770 -3.824
N -1.769 -0.775 -4.037
Ga -0.128 -1.744 -3.836
N 1.585 -1.134 -4.036
N 0.828 2.722 -0.754
N 2.797 0.711 -2.357
Ga 2.247 1.491 -0.787
Ga -2.401 1.193 -0.792
Ga -0.165 2.677 0.830
N -1.941 2.064 0.798
Ga -2.147 -1.459 -2.304
N -2.758 -0.652 -0.772
N -0.772 -2.758 -2.375
Ga 2.358 -1.130 -2.299
N 1.957 -2.071 -0.774
Ga 0.182 -2.683 -0.806
N 2.775 0.645 0.796
Ga 2.418 -1.199 0.816
N 0.789 2.752 2.399
Ga 2.164 1.452 2.328
Ga -2.342 1.123 2.323
Ga 0.145 1.737 3.860
N -1.568 1.127 4.060
Ga -2.230 -1.497 0.811
N -2.780 -0.718 2.381
N -0.811 -2.729 0.778
N 2.010 -2.074 2.380
Ga 0.196 -2.614 2.309
N 1.785 0.768 4.061
Ga 1.456 -1.019 3.850
Ga -1.586 -0.776 3.848
N -0.203 -1.957 4.048